Deprotonation enthalpies (calculated, isolated molecules, 298.15 K, from a machine-learned potential, ±0.5 kcal/mol)

**CS(=O)(=O)CC(=O)CO[N+](=O)[O-]**

{"ion_formed": "CS(=O)(=O)[CH-]C(=O)CO[N+](=O)[O-]", "atom": "C", "deprotonation_enthalpy_kcal_per_mol": 327.8}
{"ion_formed": "CS(=O)(=O)CC(=O)[CH-]O[N+](=O)[O-]", "atom": "C", "deprotonation_enthalpy_kcal_per_mol": 333.4}
{"ion_formed": "[CH2-]S(=O)(=O)CC(=O)CO[N+](=O)[O-]", "atom": "C", "deprotonation_enthalpy_kcal_per_mol": 350.1}

**CS(=O)(=O)CC(=O)CS(C)(=O)=O**

{"ion_formed": "CS(=O)(=O)[CH-]C(=O)CS(C)(=O)=O", "atom": "C", "deprotonation_enthalpy_kcal_per_mol": 325.5}
{"ion_formed": "[CH2-]S(=O)(=O)CC(=O)CS(C)(=O)=O", "atom": "C", "deprotonation_enthalpy_kcal_per_mol": 351.0}

**CS(=O)(=O)CC(=O)Cc1ccccc1**

{"ion_formed": "CS(=O)(=O)CC(=O)[CH-]c1ccccc1", "atom": "C", "deprotonation_enthalpy_kcal_per_mol": 336.1}
{"ion_formed": "CS(=O)(=O)[CH-]C(=O)Cc1ccccc1", "atom": "C", "deprotonation_enthalpy_kcal_per_mol": 337.0}
{"ion_formed": "[CH2-]S(=O)(=O)CC(=O)Cc1ccccc1", "atom": "C", "deprotonation_enthalpy_kcal_per_mol": 357.3}

**CS(=O)(=O)OCC(=O)CCc1ccccc1**

{"ion_formed": "CS(=O)(=O)O[CH-]C(=O)CCc1ccccc1", "atom": "C", "deprotonation_enthalpy_kcal_per_mol": 343.1}
{"ion_formed": "[CH2-]S(=O)(=O)OCC(=O)CCc1ccccc1", "atom": "C", "deprotonation_enthalpy_kcal_per_mol": 353.3}

**CS(=O)CC(=O)CCC#N**

{"ion_formed": "CS(=O)[CH-]C(=O)CCC#N", "atom": "C", "deprotonation_enthalpy_kcal_per_mol": 337.4}
{"ion_formed": "CS(=O)CC(=O)[CH-]CC#N", "atom": "C", "deprotonation_enthalpy_kcal_per_mol": 340.1}
{"ion_formed": "CS(=O)CC(=O)C[CH-]C#N", "atom": "C", "deprotonation_enthalpy_kcal_per_mol": 356.0}
{"ion_formed": "[CH2-]S(=O)CC(=O)CCC#N", "atom": "C", "deprotonation_enthalpy_kcal_per_mol": 359.6}

**CSCC(=O)CC(=O)O**

{"ion_formed": "CSCC(=O)[CH-]C(=O)O", "atom": "C", "deprotonation_enthalpy_kcal_per_mol": 327.7}
{"ion_formed": "CS[CH-]C(=O)CC(=O)O", "atom": "C", "deprotonation_enthalpy_kcal_per_mol": 332.9}
{"ion_formed": "CSCC(=O)CC(=O)[O-]", "atom": "O", "deprotonation_enthalpy_kcal_per_mol": 333.4}

**CSCC(=O)CC(C)(C)C**

{"ion_formed": "CS[CH-]C(=O)CC(C)(C)C", "atom": "C", "deprotonation_enthalpy_kcal_per_mol": 354.2}
{"ion_formed": "CSCC(=O)[CH-]C(C)(C)C", "atom": "C", "deprotonation_enthalpy_kcal_per_mol": 358.7}

**CSCC(=O)CC(N)=O**

{"ion_formed": "CSCC(=O)[CH-]C(N)=O", "atom": "C", "deprotonation_enthalpy_kcal_per_mol": 336.8}
{"ion_formed": "CS[CH-]C(=O)CC(N)=O", "atom": "C", "deprotonation_enthalpy_kcal_per_mol": 342.2}
{"ion_formed": "CSCC(=O)CC([NH-])=O", "atom": "N", "deprotonation_enthalpy_kcal_per_mol": 350.9}